## Calculated bond lengths and angles (isolated molecules, atoms numbered as in the SMILES, hydrogens last)

### CN[C@@]1([Si](C)(C)C)[C@@H]2CN[C@H](S(=O)(=O)NC(=O)O)[C@@H](C)[C@@]21O

| bond | length (Å) |
| --- | --- |
| C1-N2 | 1.459 |
| N2-C3 | 1.464 |
| C3-Si4 | 1.899 |
| Si4-C5 | 1.873 |
| Si4-C6 | 1.873 |
| Si4-C7 | 1.869 |
| C3-C8 | 1.536 |
| C8-C9 | 1.507 |
| C9-N10 | 1.467 |
| N10-C11 | 1.450 |
| C11-S12 | 1.814 |
| S12=O13 | 1.436 |
| S12=O14 | 1.423 |
| S12-N15 | 1.649 |
| N15-C16 | 1.414 |
| C16=O17 | 1.201 |
| C16-O18 | 1.319 |
| C11-C19 | 1.540 |
| C19-C20 | 1.523 |
| C19-C21 | 1.515 |
| C21-O22 | 1.390 |
| C21-C3 | 1.534 |
| C21-C8 | 1.488 |
| C1-H23 | 1.088 |
| C1-H24 | 1.094 |
| C1-H25 | 1.088 |
| N2-H26 | 1.013 |
| C5-H27 | 1.091 |
| C5-H28 | 1.091 |
| C5-H29 | 1.092 |
| C6-H30 | 1.091 |
| C6-H31 | 1.093 |
| C6-H32 | 1.092 |
| C7-H33 | 1.090 |
| C7-H34 | 1.091 |
| C7-H35 | 1.092 |
| C8-H36 | 1.084 |
| C9-H37 | 1.091 |
| C9-H38 | 1.088 |
| N10-H39 | 1.007 |
| C11-H40 | 1.094 |
| N15-H41 | 1.010 |
| O18-H42 | 0.975 |
| C19-H43 | 1.088 |
| C20-H44 | 1.087 |
| C20-H45 | 1.090 |
| C20-H46 | 1.085 |
| O22-H47 | 0.972 |

| angle | value (degrees) |
| --- | --- |
| C1-N2-C3 | 115.3 |
| N2-C3-Si4 | 114.8 |
| N2-C3-C8 | 110.1 |
| N2-C3-C21 | 108.3 |
| Si4-C3-C8 | 124.1 |
| Si4-C3-C21 | 129.2 |
| C8-C3-C21 | 58.0 |
| C3-Si4-C5 | 105.9 |
| C3-Si4-C6 | 116.7 |
| C3-Si4-C7 | 109.5 |
| C5-Si4-C6 | 107.0 |
| C5-Si4-C7 | 110.1 |
| C6-Si4-C7 | 107.4 |
| C3-C8-C9 | 123.0 |

### CN[C@@]12[C@@H](C(=O)O)CC[C@]1(S(N)(=O)=O)[C@@]2(/N=N/c1cccs1)OC

| bond | length (Å) |
| --- | --- |
| C1-N2 | 1.462 |
| N2-C3 | 1.430 |
| C3-C4 | 1.533 |
| C4-C5 | 1.506 |
| C5=O6 | 1.205 |
| C5-O7 | 1.347 |
| C4-C8 | 1.555 |
| C8-C9 | 1.542 |
| C9-C10 | 1.518 |
| C10-S11 | 1.781 |
| S11-N12 | 1.622 |
| S11=O13 | 1.430 |
| S11=O14 | 1.425 |
| C10-C15 | 1.529 |
| C15-N16 | 1.435 |
| N16=N17 | 1.253 |
| N17-C18 | 1.401 |
| C18:C19 | 1.375 |
| C19:C20 | 1.413 |
| C20:C21 | 1.372 |
| C21:S22 | 1.704 |
| C15-O23 | 1.369 |
| O23-C24 | 1.432 |
| C10-C3 | 1.513 |
| S22:C18 | 1.719 |
| C15-C3 | 1.531 |
| C1-H25 | 1.088 |
| C1-H26 | 1.096 |
| C1-H27 | 1.087 |
| N2-H28 | 1.014 |
| C4-H29 | 1.089 |
| O7-H30 | 0.966 |
| C8-H31 | 1.084 |
| C8-H32 | 1.089 |
| C9-H33 | 1.089 |
| C9-H34 | 1.088 |
| N12-H35 | 1.024 |
| N12-H36 | 1.010 |
| C19-H37 | 1.078 |
| C20-H38 | 1.079 |
| C21-H39 | 1.077 |
| C24-H40 | 1.091 |
| C24-H41 | 1.087 |
| C24-H42 | 1.087 |

| angle | value (degrees) |
| --- | --- |
| C1-N2-C3 | 112.5 |
| N2-C3-C4 | 121.4 |
| N2-C3-C10 | 121.0 |
| N2-C3-C15 | 115.6 |
| C4-C3-C10 | 108.4 |
| C4-C3-C15 | 115.3 |
| C10-C3-C15 | 60.3 |
| C3-C4-C5 | 112.2 |
| C3-C4-C8 | 106.5 |
| C5-C4-C8 | 108.9 |
| C4-C5-O6 | 126.9 |
| C4-C5-O7 | 110.8 |
| O6-C5-O7 | 122.2 |
| C4-C8-C9 | 107.5 |

### CN[C@@]12[C@@H](C)C[C@H]1[C@@H](S)[C@H](NN)C[C@H](O)[C@@H]2C(C)=O

| bond | length (Å) |
| --- | --- |
| C1-N2 | 1.460 |
| N2-C3 | 1.465 |
| C3-C4 | 1.568 |
| C4-C5 | 1.513 |
| C4-C6 | 1.544 |
| C6-C7 | 1.536 |
| C7-C8 | 1.524 |
| C8-S9 | 1.827 |
| C8-C10 | 1.538 |
| C10-N11 | 1.462 |
| N11-N12 | 1.432 |
| C10-C13 | 1.530 |
| C13-C14 | 1.528 |
| C14-O15 | 1.427 |
| C14-C16 | 1.532 |
| C16-C17 | 1.526 |
| C17-C18 | 1.503 |
| C17=O19 | 1.213 |
| C7-C3 | 1.550 |
| C16-C3 | 1.538 |
| C1-H20 | 1.086 |
| C1-H21 | 1.089 |
| C1-H22 | 1.096 |
| N2-H23 | 1.011 |
| C4-H24 | 1.092 |
| C5-H25 | 1.091 |
| C5-H26 | 1.091 |
| C5-H27 | 1.089 |
| C6-H28 | 1.088 |
| C6-H29 | 1.088 |
| C7-H30 | 1.089 |
| C8-H31 | 1.094 |
| S9-H32 | 1.339 |
| C10-H33 | 1.102 |
| N11-H34 | 1.015 |
| N12-H35 | 1.015 |
| N12-H36 | 1.010 |
| C13-H37 | 1.089 |
| C13-H38 | 1.093 |
| C14-H39 | 1.098 |
| O15-H40 | 0.959 |
| C16-H41 | 1.092 |
| C18-H42 | 1.092 |
| C18-H43 | 1.091 |
| C18-H44 | 1.085 |

| angle | value (degrees) |
| --- | --- |
| C1-N2-C3 | 116.4 |
| N2-C3-C4 | 110.2 |
| N2-C3-C7 | 110.2 |
| N2-C3-C16 | 113.2 |
| C4-C3-C7 | 86.3 |
| C4-C3-C16 | 118.8 |
| C7-C3-C16 | 115.3 |
| C3-C4-C5 | 121.8 |
| C3-C4-C6 | 88.2 |
| C5-C4-C6 | 117.7 |
| C4-C6-C7 | 87.6 |
| C6-C7-C8 | 124.5 |
| C6-C7-C3 | 89.1 |
| C8-C7-C3 | 121.8 |

### CN[C@@]12[C@@H](C)C[C@H]1[C@H](S)[C@@H](NN)C[C@H](O)[C@@H]2C(C)=O

| bond | length (Å) |
| --- | --- |
| C1-N2 | 1.454 |
| N2-C3 | 1.460 |
| C3-C4 | 1.575 |
| C4-C5 | 1.515 |
| C4-C6 | 1.543 |
| C6-C7 | 1.532 |
| C7-C8 | 1.509 |
| C8-S9 | 1.823 |
| C8-C10 | 1.541 |
| C10-N11 | 1.462 |
| N11-N12 | 1.437 |
| C10-C13 | 1.536 |
| C13-C14 | 1.530 |
| C14-O15 | 1.417 |
| C14-C16 | 1.546 |
| C16-C17 | 1.514 |
| C17-C18 | 1.504 |
| C17=O19 | 1.219 |
| C7-C3 | 1.557 |
| C16-C3 | 1.557 |
| C1-H20 | 1.087 |
| C1-H21 | 1.097 |
| C1-H22 | 1.089 |
| N2-H23 | 1.011 |
| C4-H24 | 1.093 |
| C5-H25 | 1.090 |
| C5-H26 | 1.089 |
| C5-H27 | 1.091 |
| C6-H28 | 1.087 |
| C6-H29 | 1.089 |
| C7-H30 | 1.089 |
| C8-H31 | 1.092 |
| S9-H32 | 1.340 |
| C10-H33 | 1.091 |
| N11-H34 | 1.014 |
| N12-H35 | 1.015 |
| N12-H36 | 1.010 |
| C13-H37 | 1.090 |
| C13-H38 | 1.090 |
| C14-H39 | 1.098 |
| O15-H40 | 0.967 |
| C16-H41 | 1.094 |
| C18-H42 | 1.087 |
| C18-H43 | 1.086 |
| C18-H44 | 1.092 |

| angle | value (degrees) |
| --- | --- |
| C1-N2-C3 | 116.9 |
| N2-C3-C4 | 109.1 |
| N2-C3-C7 | 109.1 |
| N2-C3-C16 | 113.7 |
| C4-C3-C7 | 86.1 |
| C4-C3-C16 | 121.7 |
| C7-C3-C16 | 113.9 |
| C3-C4-C5 | 122.8 |
| C3-C4-C6 | 88.0 |
| C5-C4-C6 | 115.8 |
| C4-C6-C7 | 88.1 |
| C6-C7-C8 | 121.6 |
| C6-C7-C3 | 89.1 |
| C8-C7-C3 | 117.5 |

### CN[C@@]12[C@@H](CC[C@@H]3O[C@@H](OC)S[C@@H]31)CC[C@@]2(C)OC

| bond | length (Å) |
| --- | --- |
| C1-N2 | 1.457 |
| N2-C3 | 1.463 |
| C3-C4 | 1.535 |
| C4-C5 | 1.525 |
| C5-C6 | 1.522 |
| C6-C7 | 1.519 |
| C7-O8 | 1.432 |
| O8-C9 | 1.405 |
| C9-O10 | 1.396 |
| O10-C11 | 1.419 |
| C9-S12 | 1.804 |
| S12-C13 | 1.829 |
| C4-C14 | 1.533 |
| C14-C15 | 1.543 |
| C15-C16 | 1.550 |
| C16-C17 | 1.524 |
| C16-O18 | 1.424 |
| O18-C19 | 1.410 |
| C13-C3 | 1.552 |
| C16-C3 | 1.554 |
| C13-C7 | 1.527 |
| C1-H20 | 1.096 |
| C1-H21 | 1.087 |
| C1-H22 | 1.089 |
| N2-H23 | 1.010 |
| C4-H24 | 1.092 |
| C5-H25 | 1.092 |
| C5-H26 | 1.095 |
| C6-H27 | 1.090 |
| C6-H28 | 1.090 |
| C7-H29 | 1.094 |
| C9-H30 | 1.093 |
| C11-H31 | 1.089 |
| C11-H32 | 1.094 |
| C11-H33 | 1.085 |
| C13-H34 | 1.087 |
| C14-H35 | 1.089 |
| C14-H36 | 1.089 |
| C15-H37 | 1.089 |
| C15-H38 | 1.090 |
| C17-H39 | 1.087 |
| C17-H40 | 1.088 |
| C17-H41 | 1.090 |
| C19-H42 | 1.092 |
| C19-H43 | 1.086 |
| C19-H44 | 1.092 |

| angle | value (degrees) |
| --- | --- |
| C1-N2-C3 | 118.3 |
| N2-C3-C4 | 107.7 |
| N2-C3-C13 | 109.9 |
| N2-C3-C16 | 111.9 |
| C4-C3-C13 | 112.7 |
| C4-C3-C16 | 102.3 |
| C13-C3-C16 | 112.1 |
| C3-C4-C5 | 113.9 |
| C3-C4-C14 | 104.8 |
| C5-C4-C14 | 115.9 |
| C4-C5-C6 | 112.4 |
| C5-C6-C7 | 111.5 |
| C6-C7-O8 | 108.8 |
| C6-C7-C13 | 113.0 |

### CN[C@@]12[C@@H](CC[C@H]3O[C@@H](OC)S[C@@H]31)CC[C@@]2(C)OC

| bond | length (Å) |
| --- | --- |
| C1-N2 | 1.451 |
| N2-C3 | 1.471 |
| C3-C4 | 1.557 |
| C4-C5 | 1.538 |
| C5-C6 | 1.525 |
| C6-C7 | 1.507 |
| C7-O8 | 1.424 |
| O8-C9 | 1.401 |
| C9-O10 | 1.374 |
| O10-C11 | 1.421 |
| C9-S12 | 1.869 |
| S12-C13 | 1.817 |
| C4-C14 | 1.545 |
| C14-C15 | 1.540 |
| C15-C16 | 1.537 |
| C16-C17 | 1.520 |
| C16-O18 | 1.433 |
| O18-C19 | 1.410 |
| C13-C3 | 1.536 |
| C16-C3 | 1.563 |
| C13-C7 | 1.516 |
| C1-H20 | 1.088 |
| C1-H21 | 1.096 |
| C1-H22 | 1.089 |
| N2-H23 | 1.012 |
| C4-H24 | 1.092 |
| C5-H25 | 1.091 |
| C5-H26 | 1.092 |
| C6-H27 | 1.090 |
| C6-H28 | 1.093 |
| C7-H29 | 1.090 |
| C9-H30 | 1.089 |
| C11-H31 | 1.091 |
| C11-H32 | 1.088 |
| C11-H33 | 1.085 |
| C13-H34 | 1.093 |
| C14-H35 | 1.090 |
| C14-H36 | 1.089 |
| C15-H37 | 1.089 |
| C15-H38 | 1.088 |
| C17-H39 | 1.090 |
| C17-H40 | 1.088 |
| C17-H41 | 1.088 |
| C19-H42 | 1.087 |
| C19-H43 | 1.091 |
| C19-H44 | 1.093 |

| angle | value (degrees) |
| --- | --- |
| C1-N2-C3 | 122.1 |
| N2-C3-C4 | 109.4 |
| N2-C3-C13 | 102.9 |
| N2-C3-C16 | 114.0 |
| C4-C3-C13 | 109.1 |
| C4-C3-C16 | 103.5 |
| C13-C3-C16 | 117.8 |
| C3-C4-C5 | 115.3 |
| C3-C4-C14 | 105.5 |
| C5-C4-C14 | 109.4 |
| C4-C5-C6 | 114.7 |
| C5-C6-C7 | 107.0 |
| C6-C7-O8 | 111.3 |
| C6-C7-C13 | 109.4 |